# Conformers, calculated (isolated molecules, atoms numbered as in the SMILES, hydrogens last, machine-learned potential, ±0.1 kcal/mol)

## C1CS[C@]23CNCC[C@H]2CC[C@H]3C1

{"conformer": "1", "shape": "C5 on C4 axial; C9 on C4 equatorial; C11 on C12 equatorial; S3 on C4 axial; C12 on C4 equatorial; C10 on C9 axial", "energy_above_the_lowest_kcal_per_mol": 0.00}
{"conformer": "2", "shape": "differs in other angles", "energy_above_the_lowest_kcal_per_mol": 3.95}
{"conformer": "3", "shape": "differs in other angles", "energy_above_the_lowest_kcal_per_mol": 5.43}

## C1CS[C@]23CNCC[C@@H]2CC[C@H]3C1

{"conformer": "1", "shape": "C5 on C4 axial; C9 on C4 equatorial; C11 on C12 equatorial; S3 on C4 axial; C12 on C4 equatorial; C10 on C9 equatorial", "energy_above_the_lowest_kcal_per_mol": 0.00}
{"conformer": "2", "shape": "C5 on C4 axial; C9 on C4 equatorial; C11 on C12 equatorial; S3 on C4 axial; C12 on C4 equatorial; C10 on C9 equatorial", "energy_above_the_lowest_kcal_per_mol": 3.58}
{"conformer": "3", "shape": "differs in other angles", "energy_above_the_lowest_kcal_per_mol": 5.00}

## C1CS[C@]23CNCC[C@@H]2CC[C@@H]3C1

{"conformer": "1", "shape": "C5 on C4 axial; C9 on C4 equatorial; C11 on C12 axial; S3 on C4 axial; C12 on C4 equatorial; C10 on C9 equatorial", "energy_above_the_lowest_kcal_per_mol": 0.00}
{"conformer": "2", "shape": "differs in other angles", "energy_above_the_lowest_kcal_per_mol": 4.62}
{"conformer": "3", "shape": "differs in other angles", "energy_above_the_lowest_kcal_per_mol": 6.61}

## C1CS[C@]23CSN[C@H]2O[C@@H]3C1

{"conformer": "1", "shape": "differs in other angles", "energy_above_the_lowest_kcal_per_mol": 0.00}
{"conformer": "2", "shape": "differs in other angles", "energy_above_the_lowest_kcal_per_mol": 2.55}
{"conformer": "3", "shape": "differs in other angles", "energy_above_the_lowest_kcal_per_mol": 3.68}
{"conformer": "4", "shape": "differs in other angles", "energy_above_the_lowest_kcal_per_mol": 9.14}

## C1CS[C@]23CSN[C@@H]2O[C@@H]3C1

{"conformer": "1", "shape": "differs in other angles", "energy_above_the_lowest_kcal_per_mol": 0.00}
{"conformer": "2", "shape": "differs in other angles", "energy_above_the_lowest_kcal_per_mol": 2.61}
{"conformer": "3", "shape": "differs in other angles", "energy_above_the_lowest_kcal_per_mol": 5.06}
{"conformer": "4", "shape": "differs in other angles", "energy_above_the_lowest_kcal_per_mol": 7.62}

## C1CS[C@]23N[C@H]2SCC[C@@H]3C1

{"conformer": "1", "shape": "differs in other angles", "energy_above_the_lowest_kcal_per_mol": 0.00}
{"conformer": "2", "shape": "differs in other angles", "energy_above_the_lowest_kcal_per_mol": 2.33}
{"conformer": "3", "shape": "differs in other angles", "energy_above_the_lowest_kcal_per_mol": 3.54}